Distorted molecules, calculated forces (hartree/bohr, ±0.00018) and positions (bohr). Atoms in the order of the SMILES, hydrogens last

C=CC/C=C/C=C\C:

Energy above the relaxed shape: 0.2457 hartree

{"atoms": ["C", "C", "C", "C", "C", "C", "C", "C", "H", "H", "H", "H", "H", "H", "H", "H", "H", "H", "H", "H"],
 "forces": [[0.0355, -0.1697, 0.1055], [0.1643, 0.0436, -0.0994], [-0.0296, 0.0319, 0.1632], [-0.0218, 0.0323, -0.0643], [-0.0266, -0.0832, -0.073], [0.0309, 0.0293, 0.0854], [0.003, 0.0818, -0.0059], [-0.0488, -0.1327, -0.0181], [-0.0183, 0.0898, -0.0456], [-0.053, 0.0267, 0.0035], [-0.0204, 0.0004, 0.0046], [-0.0099, -0.0127, -0.0462], [-0.0223, -0.003, -0.0369], [-0.0231, -0.0173, 0.0201], [-0.0086, 0.0152, 0.0234], [0.0043, -0.0021, -0.0169], [-0.0212, -0.0326, -0.0085], [0.0255, 0.0576, -0.0051], [0.0333, 0.0257, 0.0351], [0.0069, 0.019, -0.0211]],
 "positions": [[6.794, 3.414, -1.275], [4.849, 2.046, 0.24], [2.487, 2.881, -0.522], [0.885, 0.787, -1.12], [-1.231, 0.081, 0.042], [-2.973, -2.067, -1.485], [-4.594, -3.642, -0.216], [-5.495, -3.045, 2.452], [6.717, 5.085, -2.04], [8.91, 2.509, -1.256], [5.632, 0.278, 0.942], [1.982, 3.455, 2.263], [2.641, 4.937, -0.535], [1.487, 0.41, -3.145], [-1.513, 0.309, 1.982], [-2.582, -2.248, -3.435], [-5.782, -4.484, -1.545], [-5.787, -5.297, 3.271], [-4.275, -1.943, 3.434], [-7.502, -2.71, 2.898]]}

CSCO/C=C/C(=O)O:

Energy above the relaxed shape: 0.0100 hartree

{"atoms": ["C", "S", "C", "O", "C", "C", "C", "O", "O", "H", "H", "H", "H", "H", "H", "H", "H"],
 "forces": [[0.0108, -0.0369, -0.0098], [-0.0188, 0.0133, -0.0066], [0.0132, 0.0017, -0.0025], [0.001, -0.0077, -0.0011], [0.0295, 0.0396, -0.0545], [-0.0115, -0.0266, 0.0315], [-0.0183, -0.0011, -0.0045], [0.0183, 0.008, -0.0072], [0.0205, 0.0099, 0.004], [0.0005, 0.0007, 0.0039], [0.0093, 0.0158, 0.0092], [-0.012, 0.0137, 0.0088], [-0.0001, -0.0036, 0.0047], [-0.0051, -0.0043, -0.0056], [-0.0263, -0.0191, 0.026], [0.0013, 0.0041, 0.0014], [-0.0124, -0.0074, 0.0024]],
 "positions": [[5.726, -0.668, 1.499], [3.876, 0.262, -1.116], [1.754, 2.432, 0.54], [0.079, 1.302, 2.284], [-1.948, 0.056, 1.351], [-2.634, 0.001, -1.14], [-5.017, -1.399, -1.6], [-6.508, -2.248, -0.062], [-5.509, -1.581, -4.121], [4.559, -1.646, 2.868], [6.725, 0.861, 2.312], [7.117, -2.072, 0.725], [2.928, 3.729, 1.619], [0.768, 3.599, -0.827], [-3.062, -0.575, 2.812], [-1.499, 0.503, -2.746], [-7.099, -2.392, -4.316]]}